## Isomers, calculated (gas phase, 298.15 K, ±0.011 eV)

### C13H19BClN3O4

isomer,ΔH relative to the lowest isomer listed (eV)
O=C(CCl)[C@@H]1c2c(ncn2B(O)O)N[C@@H]1OC1CCCCC1,0.130
O=C(CCl)[C@@H]1c2c(ncn2B(O)O)N[C@H]1OC1CCCCC1,0.000

### C12H15NO2S

isomer,ΔH relative to the lowest isomer listed (eV)
C=C[C@@H](OC/C=C/NC(C)=O)c1cccs1,0.138
C=C[C@@H](OC/C=C\NC(C)=O)c1cccs1,0.000

### C10H9FO3

isomer,ΔH relative to the lowest isomer listed (eV)
CC(=O)O[C@@H]1O[C@@H]1c1ccc(F)cc1,0.011
CC(=O)O[C@@H]1O[C@H]1c1ccc(F)cc1,0.000

### C8H9NO5S

isomer,ΔH relative to the lowest isomer listed (eV)
C[C@@H]1c2c(csc2O)O[C@@H]1N(O)C(=O)O,0.061
C[C@@H]1c2c(csc2O)O[C@H]1N(O)C(=O)O,0.000